Computed bonds broken and formed (gas phase, 298.15 K, bond dissociation enthalpies in kcal/mol, from a machine-learned potential, ±0.6 kcal/mol)

CC(=O)CNc1cccc(N(C)C)c1 + C → CNCC(C)=O + CN(C)c1ccccc1
Broken: N-C in CC(=O)CNc1cccc(N(C)C)c1 101.0, C-H in C 104.7
Formed: N-C in CNCC(C)=O 81.4, C-H in CN(C)c1ccccc1 112.1
ΔH = 205.7 - 193.5 = 12.2 kcal/mol

CC(=O)CNc1cccc(N)c1 + OO → CC(=O)CNO + Nc1cccc(O)c1
Broken: N-C in CC(=O)CNc1cccc(N)c1 101.2, O-O in OO 50.1
Formed: N-O in CC(=O)CNO 62.4, C-O in Nc1cccc(O)c1 111.6
ΔH = 151.3 - 174.0 = -22.7 kcal/mol

CC(=O)CNc1cccc(NC(C)=O)c1 + O → CO + CC(=O)CNc1cccc(NC=O)c1
Broken: C-C in CC(=O)CNc1cccc(NC(C)=O)c1 87.7, O-H in O 118.6
Formed: C-O in CO 91.8, C-H in CC(=O)CNc1cccc(NC=O)c1 93.9
ΔH = 206.3 - 185.7 = 20.6 kcal/mol